## Conformers (computed, isolated molecules, atoms numbered as in the SMILES, hydrogens last, ±0.1 kcal/mol)

### O=C(Nc1cncnc1)n1cnnc1

conformer: shape | ΔE (kcal/mol)
1: O1-C2-N3-C4 -1°; C2-N3-C4-C5 -179°; O1-C2-N10-C11 -1° | 0.00
2: O1-C2-N3-C4 151°; C2-N3-C4-C5 145°; O1-C2-N10-C11 151° | 3.01

### O=C(Nc1cncnc1)n1nnc(O/C=N\O)n1

1: O1-C2-N3-C4 0°; C2-N3-C4-C5 -1°; O1-C2-N10-N11 0°; N12-C13-O14-C15 0°; C13-O14-C15-N16 180° | 0.00
2: O1-C2-N3-C4 0°; C2-N3-C4-C5 -1°; O1-C2-N10-N11 -179°; N12-C13-O14-C15 180°; C13-O14-C15-N16 180° | 0.29
3: O1-C2-N3-C4 0°; C2-N3-C4-C5 180°; O1-C2-N10-N11 -180°; N12-C13-O14-C15 -1°; C13-O14-C15-N16 180° | 0.72
4: O1-C2-N3-C4 -1°; C2-N3-C4-C5 2°; O1-C2-N10-N11 0°; N12-C13-O14-C15 -32°; C13-O14-C15-N16 -54° | 1.89
5: O1-C2-N3-C4 0°; C2-N3-C4-C5 2°; O1-C2-N10-N11 -179°; N12-C13-O14-C15 -34°; C13-O14-C15-N16 -52° | 2.35

### O=C(Nc1cncnc1B(O)O)c1cccc2ccnnc12

1: O1-C2-N3-C4 -5°; C2-N3-C4-C5 41°; N8-C9-B10-O11 -180°; C9-B10-O11-H26 -3°; C9-B10-O12-H27 0°; hydrogen bond N3-H···N21 1.90 Å; hydrogen bond O11-H···N21 2.09 Å; hydrogen bond O12-H···N8 2.06 Å | 0.00
2: O1-C2-N3-C4 -11°; C2-N3-C4-C5 -85°; N8-C9-B10-O11 -175°; C9-B10-O11-H26 -1°; C9-B10-O12-H27 0°; hydrogen bond N3-H···N21 1.86 Å; hydrogen bond O12-H···N8 2.20 Å | 1.68
3: O1-C2-N3-C4 -173°; C2-N3-C4-C5 56°; N8-C9-B10-O11 -149°; C9-B10-O11-H26 15°; C9-B10-O12-H27 -6°; hydrogen bond O11-H···N21 2.06 Å | 4.59
4: O1-C2-N3-C4 5°; C2-N3-C4-C5 154°; N8-C9-B10-O11 112°; C9-B10-O11-H26 -176°; C9-B10-O12-H27 175°; hydrogen bond N3-H···N21 1.85 Å | 4.67
5: O1-C2-N3-C4 178°; C2-N3-C4-C5 65°; N8-C9-B10-O11 -25°; C9-B10-O11-H26 -177°; C9-B10-O12-H27 177°; hydrogen bond N3-H···O12 2.21 Å | 11.17

### O=C(Nc1cncnn1)[C@@H]1CCC[C@@H]2Cc3cnnnc3[C@@H]21

1: O1-C2-N3-C4 -8°; C2-N3-C4-C5 2°; O1-C2-C10-C11 180°; C2 on C10 equatorial; C15 on C14 equatorial; C21 on C22 axial | 0.00
2: O1-C2-N3-C4 0°; C2-N3-C4-C5 2°; O1-C2-C10-C11 -99°; C2 on C10 equatorial; C15 on C14 equatorial; C21 on C22 axial; hydrogen bond N3-H···N20 1.87 Å | 0.35
3: O1-C2-N3-C4 7°; C2-N3-C4-C5 -6°; O1-C2-C10-C11 43°; C2 on C10 axial; C15 on C14 axial; C21 on C22 equatorial | 1.51
4: O1-C2-N3-C4 0°; C2-N3-C4-C5 0°; O1-C2-C10-C11 72°; C2 on C10 axial; C15 on C14 axial; C21 on C22 equatorial | 1.71
5: O1-C2-N3-C4 2°; C2-N3-C4-C5 0°; O1-C2-C10-C11 42° | 3.03